Computed bond dissociation enthalpies (isolated molecules, 298.15 K, ±0.5 kcal/mol)

**CC#CCC(=S)OCCC#N**

bond: radicals formed; bond dissociation enthalpy (kcal/mol)
- C-C: [CH3] + [C]#CCC(=S)OCCC#N; 127.2
- C-C: [CH2]COC(=S)CC#CC + [C]#N; 120.9
- C-C: [C]#CC + [CH2]C(=S)OCCC#N; 112.4
- C-H: CC#CCC(=S)O[CH]CC#N + [H]; 99.4
- C-O: CC#CC[C]=S + N#CCC[O]; 96.7
- C-H: CC#CCC(=S)OC[CH]C#N + [H]; 94.2
- C-H: [CH2]C#CCC(=S)OCCC#N + [H]; 91.5
- C-C: [CH2]OC(=S)CC#CC + [CH2]C#N; 82.8
- C-H: CC#C[CH]C(=S)OCCC#N + [H]; 79.8
- C-C: [CH2]C#CC + N#CCCO[C]=S; 78.0
- C-O: CC#CCC([O])=S + [CH2]CC#N; 62.9

**CC#CCOC(=S)CCC#N**

- C-C: [CH3] + [C]#CCOC(=S)CCC#N; 127.2
- C-C: [C]#CC + [CH2]OC(=S)CCC#N; 121.0
- C-C: [CH2]CC(=S)OCC#CC + [C]#N; 120.3
- C-O: CC#CC[O] + N#CCC[C]=S; 95.9
- C-H: CC#CCOC(=S)C[CH]C#N + [H]; 93.8
- C-H: [CH2]C#CCOC(=S)CCC#N + [H]; 91.8
- C-C: CC#CCO[C]=S + [CH2]CC#N; 89.4
- C-H: CC#CCOC(=S)[CH]CC#N + [H]; 88.7
- C-H: CC#C[CH]OC(=S)CCC#N + [H]; 87.7
- C-C: [CH2]C(=S)OCC#CC + [CH2]C#N; 71.6
- C-O: [CH2]C#CC + N#CCCC([O])=S; 50.3

**CC#CCOC(C)=S**

- C-C: [CH3] + [C]#CCOC(C)=S; 126.8
- C-C: [C]#CC + [CH2]OC(C)=S; 121.2
- C-O: CC#CC[O] + C[C]=S; 95.5
- C-H: [CH2]C(=S)OCC#CC + [H]; 91.6
- C-H: [CH2]C#CCOC(C)=S + [H]; 91.4
- C-C: CC#CCO[C]=S + [CH3]; 90.3
- C-H: CC#C[CH]OC(C)=S + [H]; 87.6
- C-O: [CH2]C#CC + CC([O])=S; 50.2

**CC(=O)CCC(=S)OCC#N**

- C-C: [CH2]OC(=S)CCC(C)=O + [C]#N; 114.0
- C-H: [CH2]C(=O)CCC(=S)OCC#N + [H]; 96.8
- C-O: CC(=O)CC[C]=S + N#CC[O]; 96.0
- C-H: CC(=O)[CH]CC(=S)OCC#N + [H]; 94.2
- C-C: [CH2]CC(C)=O + N#CCO[C]=S; 93.1
- C-H: CC(=O)CCC(=S)O[CH]C#N + [H]; 92.4
- C-H: CC(=O)C[CH]C(=S)OCC#N + [H]; 89.3
- C-C: [CH3] + N#CCOC(=S)CC[C]=O; 86.4
- C-C: C[C]=O + [CH2]CC(=S)OCC#N; 86.0
- C-C: [CH2]C(C)=O + [CH2]C(=S)OCC#N; 75.0
- C-O: CC(=O)CCC([O])=S + [CH2]C#N; 51.7

**CC(=O)CCOC(=S)C[Si](C)(C)C**

- C-H: [CH2][Si](C)(C)CC(=S)OCCC(C)=O + [H]; 101.2
- C-H: CC(=O)C[CH]OC(=S)C[Si](C)(C)C + [H]; 98.5
- C-H: [CH2]C(=O)CCOC(=S)C[Si](C)(C)C + [H]; 96.3
- C-O: CC(=O)CC[O] + C[Si](C)(C)C[C]=S; 95.2
- C-H: CC(=O)[CH]COC(=S)C[Si](C)(C)C + [H]; 93.7
- C-Si: CC(=O)CCOC(=S)C[Si](C)C + [CH3]; 92.7
- C-C: CC(=O)CCO[C]=S + [CH2][Si](C)(C)C; 92.0
- C-H: CC(=O)CCOC(=S)[CH][Si](C)(C)C + [H]; 91.0
- C-C: [CH3] + C[Si](C)(C)CC(=S)OCC[C]=O; 85.6
- C-Si: [CH2]C(=S)OCCC(C)=O + C[Si](C)C; 84.9
- C-C: C[C]=O + [CH2]COC(=S)C[Si](C)(C)C; 84.7
- C-C: [CH2]C(C)=O + [CH2]OC(=S)C[Si](C)(C)C; 84.6
- C-O: [CH2]CC(C)=O + C[Si](C)(C)CC([O])=S; 64.9

**CC(=O)CCOC(C)=S**

- C-H: CC(=O)C[CH]OC(C)=S + [H]; 98.4
- C-H: [CH2]C(=O)CCOC(C)=S + [H]; 96.4
- C-O: CC(=O)CC[O] + C[C]=S; 95.6
- C-H: CC(=O)[CH]COC(C)=S + [H]; 93.8
- C-H: [CH2]C(=S)OCCC(C)=O + [H]; 91.6
- C-C: CC(=O)CCO[C]=S + [CH3]; 90.3
- C-C: [CH3] + CC(=S)OCC[C]=O; 85.4
- C-C: C[C]=O + [CH2]COC(C)=S; 84.0
- C-C: [CH2]C(C)=O + [CH2]OC(C)=S; 83.9
- C-O: [CH2]CC(C)=O + CC([O])=S; 64.3